Proton affinities of c1ccc(OCOCOCc2cccs2)cc1 (computed, isolated molecules, 298.15 K, ±0.6 kcal/mol):

ion formed	atom	proton affinity (kcal/mol)
c1ccc(OCOC[OH+]Cc2cccs2)cc1	O	206.2
c1ccc([OH+]COCOCc2cccs2)cc1	O	204.5
c1ccc(OC[OH+]COCc2cccs2)cc1	O	202.9